# Calculated deprotonation enthalpies of CC1CC1C=CS (gas phase, 298.15 K, ±1.8 kJ/mol)

{"ion_formed": "CC1CC1C=C[S-]", "atom": "S", "deprotonation_enthalpy_kj_per_mol": 1440.0}